Computed geometry (gas phase, Å, at the energy minimum):

C=Cc1cn(CO)cn1, C6H8N2O

17
C=Cc1cn(CO)cn1
C 2.916 -0.479 1.801
C 1.729 -0.968 1.430
C 0.764 -0.230 0.631
C -0.478 -0.650 0.226
N -1.012 0.390 -0.498
C -2.286 0.416 -1.169
O -2.350 -0.467 -2.256
C -0.072 1.379 -0.501
N 1.003 1.050 0.165
H 3.212 0.519 1.512
H 3.597 -1.067 2.397
H 1.437 -1.968 1.726
H -1.011 -1.572 0.373
H -2.468 1.450 -1.465
H -3.066 0.096 -0.483
H -1.673 -0.219 -2.890
H -0.243 2.319 -1.000

Rotational constants (GHz): 5.268, 0.889, 0.800

C=C[C@H](C[C@@H](C=C)[Si](C)(C)C)C(N)=O, C11H21NOSi

35
C=C[C@H](C[C@@H](C=C)[Si](C)(C)C)C(N)=O
C -1.813 -1.683 2.453
C -2.088 -1.117 1.278
C -1.434 -1.494 -0.017
C -0.720 -0.298 -0.652
C 0.459 0.202 0.192
C 1.492 -0.866 0.365
C 2.063 -1.215 1.520
Si 1.257 1.751 -0.552
C 2.482 2.431 0.682
C -0.069 3.025 -0.893
C 2.128 1.308 -2.144
C -2.408 -2.121 -1.016
N -3.426 -2.829 -0.464
O -2.262 -2.024 -2.220
H -2.306 -1.366 3.361
H -1.075 -2.471 2.533
H -2.819 -0.315 1.229
H -0.691 -2.271 0.192
H -1.447 0.505 -0.802
H -0.382 -0.597 -1.645
H 0.096 0.495 1.185
H 1.802 -1.375 -0.544
H 2.829 -1.977 1.562
H 1.779 -0.740 2.451
H 3.232 1.683 0.938
H 1.982 2.733 1.604
H 2.998 3.305 0.283
H 0.381 3.962 -1.224
H -0.754 2.694 -1.674
H -0.656 3.237 0.002
H 2.564 2.196 -2.605
H 1.441 0.865 -2.866
H 2.936 0.597 -1.968
H -3.522 -2.911 0.530
H -4.052 -3.319 -1.075

Rotational constants (GHz): 0.872, 0.344, 0.303

C=C[C@@H](C[C@@H](C=C)C(N)=O)[Si](C)(C)C, C11H21NOSi

35
C=C[C@@H](C[C@@H](C=C)C(N)=O)[Si](C)(C)C
C 0.523 2.707 0.594
C 0.773 1.516 0.042
C 0.128 0.223 0.425
C -0.320 -0.573 -0.809
C -1.330 0.186 -1.685
C -1.724 -0.630 -2.879
C -1.408 -0.311 -4.132
C -2.564 0.479 -0.842
N -2.796 1.792 -0.581
O -3.290 -0.410 -0.436
Si 1.293 -0.786 1.532
C 2.937 -1.014 0.672
C 1.534 0.146 3.130
C 0.515 -2.449 1.873
H 1.063 3.592 0.289
H -0.214 2.816 1.380
H 1.528 1.455 -0.739
H -0.748 0.437 1.049
H -0.782 -1.513 -0.502
H 0.545 -0.821 -1.431
H -0.881 1.123 -2.022
H -2.292 -1.528 -2.664
H -1.699 -0.938 -4.962
H -0.850 0.589 -4.360
H -3.535 2.013 0.063
H -2.075 2.472 -0.740
H 2.821 -1.511 -0.293
H 3.604 -1.627 1.280
H 3.431 -0.057 0.501
H 2.223 -0.381 3.791
H 1.939 1.142 2.945
H 0.588 0.263 3.662
H 0.476 -3.068 0.975
H -0.504 -2.341 2.247
H 1.091 -2.992 2.624

Rotational constants (GHz): 0.824, 0.360, 0.338

O[C@H](OC(F)(F)F)c1ccccn1, C7H6F3NO2

19
O[C@H](OC(F)(F)F)c1ccccn1
O -2.373 -0.016 -0.368
C -1.085 0.259 -0.725
O -0.584 -0.706 -1.689
C -0.735 -0.362 -2.974
F -0.326 -1.366 -3.728
F -0.000 0.719 -3.293
F -1.993 -0.069 -3.297
C -0.131 0.161 0.446
C 1.182 0.606 0.346
C 2.006 0.466 1.451
C 1.488 -0.116 2.603
C 0.165 -0.533 2.601
N -0.638 -0.395 1.541
H -2.321 -0.500 0.471
H -1.041 1.242 -1.193
H 1.539 1.040 -0.577
H 3.032 0.802 1.418
H 2.093 -0.242 3.488
H -0.275 -0.991 3.476

Rotational constants (GHz): 1.814, 0.453, 0.400

O=C(Nc1ccnnc1)c1ccncc1, C10H8N4O

23
O=C(Nc1ccnnc1)c1ccncc1
O -0.211 -0.328 -1.831
C 0.035 -0.373 -0.643
N -0.260 0.642 0.233
C -0.871 1.857 -0.070
C -1.428 2.200 -1.287
C -1.995 3.471 -1.364
N -2.035 4.355 -0.373
N -1.497 4.014 0.801
C -0.943 2.823 0.944
C 0.706 -1.560 -0.024
C 0.570 -1.921 1.313
C 1.229 -3.059 1.766
N 1.996 -3.827 0.992
C 2.114 -3.472 -0.291
C 1.489 -2.364 -0.845
H 0.090 0.548 1.171
H -1.421 1.530 -2.129
H -2.448 3.806 -2.287
H -0.527 2.622 1.926
H -0.060 -1.369 1.998
H 1.131 -3.368 2.798
H 2.738 -4.109 -0.904
H 1.599 -2.118 -1.891

Rotational constants (GHz): 2.159, 0.269, 0.243

C=CC=C=CCc1ccc(N)cc1, C12H13N

26
C=CC=C=CCc1ccc(N)cc1
C -3.119 -3.792 -1.958
C -2.243 -2.814 -1.708
C -0.810 -2.942 -1.949
C 0.054 -1.979 -1.708
C 0.899 -1.016 -1.449
C 1.579 -0.825 -0.115
C 1.203 0.490 0.521
C 2.112 1.538 0.619
C 1.755 2.755 1.188
C 0.466 2.953 1.680
N 0.080 4.192 2.199
C -0.454 1.906 1.583
C -0.087 0.698 1.010
H -4.174 -3.662 -1.770
H -2.796 -4.743 -2.361
H -2.584 -1.867 -1.309
H -0.452 -3.883 -2.353
H 1.116 -0.283 -2.220
H 2.661 -0.857 -0.256
H 1.311 -1.654 0.540
H 3.121 1.405 0.249
H 2.480 3.557 1.251
H 0.840 4.736 2.573
H -0.684 4.143 2.852
H -1.461 2.045 1.955
H -0.816 -0.100 0.939

Rotational constants (GHz): 1.797, 0.313, 0.273